# Bonds broken and formed (calculated, isolated molecules, 298.15 K, bond dissociation enthalpies in kcal/mol, machine-learned potential, ±0.5 kcal/mol)

CCCC(O)CF + hydrogen fluoride, F -> FCF + 1-butanol, CCCCO: ΔH 11.7 kcal/mol
  broken: C-C in CCCC(O)CF 89.9, F-H in hydrogen fluoride, F 136.3
  formed: C-F in FCF 119.6, C-H in 1-butanol, CCCCO 94.9

CSCC(N)CC#N + hydrogen fluoride, F -> N#CCC(N)CF + methanethiol, CS: ΔH 11.7 kcal/mol
  broken: C-S in CSCC(N)CC#N 74.2, F-H in hydrogen fluoride, F 136.3
  formed: C-F in N#CCC(N)CF 112.7, S-H in methanethiol, CS 86.1